## Geometry (computed, isolated molecules, Å, at the energy minimum)

25
C8H14O2S
H 1.333 -2.027 -0.583
H -1.251 2.960 -1.324
H -3.023 -1.062 -0.050
H -3.143 0.256 1.104
C 1.649 -0.044 0.008
H -1.982 -1.138 2.836
O 3.627 -1.599 -0.748
C 3.598 0.912 -1.535
H -0.652 0.340 1.235
O -0.454 -1.224 -0.097
H 3.006 0.554 -2.375
C -1.096 2.245 -0.529
S 3.396 -0.250 -0.178
C -2.538 -0.605 0.815
H 3.271 1.900 -1.217
H -0.772 2.632 0.430
C -1.181 -0.082 0.373
H -1.832 -2.457 1.677
H 4.656 0.928 -1.786
C -1.307 0.944 -0.711
C -2.439 -1.600 1.961
C 0.879 -1.109 -0.236
H -1.630 0.566 -1.674
H -3.425 -1.959 2.248
H 1.309 0.919 0.357
SMILES: C=C[C@@H](CC)O/C=C/[S@](C)=O

30
C13H16O
C -1.972 0.265 -3.969
H -2.654 2.302 -4.024
H -1.190 -1.700 -3.633
C -0.849 -0.439 -1.930
H -1.818 2.813 -1.751
H 3.333 -0.354 2.454
H -1.113 0.759 4.234
H -1.443 0.047 2.654
C -1.328 -0.709 -3.219
H -2.332 0.029 -4.961
C 1.199 -0.534 1.984
H 1.133 -1.558 2.377
H 2.360 0.319 -0.376
C 2.627 -0.229 1.640
C -0.748 0.053 3.491
H -0.753 -0.940 3.942
O 0.353 -0.436 0.842
C 3.047 0.190 0.449
H 4.090 0.410 0.277
C -2.153 1.540 -3.445
H -0.682 1.085 -0.423
H 0.864 -2.392 0.405
H 1.343 0.439 3.871
C -1.039 0.851 -1.413
H 0.661 1.428 2.592
C -0.176 -1.518 -1.210
H -0.103 -2.463 -1.731
C 0.376 -1.508 0.011
C -1.682 1.825 -2.167
C 0.651 0.427 3.026
SMILES: C=C[C@@H](CC)O/C=C\c1ccccc1